# Conformers, calculated (gas phase, atoms numbered as in the SMILES, hydrogens last, ±0.1 kcal/mol)

## CC(=O)NCS(=O)(=O)[C@]1(N)[C@H]2CCCN[C@H]2C[C@H]1S(N)(=O)=O

conformer,shape,energy above the lowest (kcal/mol)
1,C1-C2-N4-C5 165°; C2-N4-C5-S6 -84°; N4-C5-S6-O7 -107°; C5-S6-C9-N10 52°; S6-C9-N10-H29 -85°; C9 on C11 equatorial; C17 on C16 axial; hydrogen bond N10-H···O22 2.03 Å,0.00
2,C1-C2-N4-C5 -179°; C2-N4-C5-S6 107°; N4-C5-S6-O7 24°; C5-S6-C9-N10 58°; S6-C9-N10-H29 -75°; C9 on C11 equatorial; C17 on C16 axial; hydrogen bond N10-H···O3 2.12 Å,1.30
3,C1-C2-N4-C5 174°; C2-N4-C5-S6 -107°; N4-C5-S6-O7 -56°; C5-S6-C9-N10 59°; S6-C9-N10-H29 64°; C9 on C11 equatorial; C17 on C16 axial,1.64
4,C1-C2-N4-C5 -15°; C2-N4-C5-S6 165°; N4-C5-S6-O7 29°; C5-S6-C9-N10 -71°; S6-C9-N10-H29 -57°; C9 on C11 equatorial; C17 on C16 axial; hydrogen bond N10-H···O22 2.17 Å,2.29
5,C1-C2-N4-C5 14°; C2-N4-C5-S6 88°; N4-C5-S6-O7 -61°; C5-S6-C9-N10 -61°; S6-C9-N10-H29 -59°; C9 on C11 equatorial; C17 on C16 axial; hydrogen bond N10-H···O22 2.19 Å; hydrogen bond N20-H···N10 2.25 Å,2.47

## CC(=O)NCS(=O)(=O)[C@]1(N)[C@H]2CCCN[C@H]2C[C@@H]1S(N)(=O)=O

conformer,shape,energy above the lowest (kcal/mol)
1,C1-C2-N4-C5 -179°; C2-N4-C5-S6 108°; N4-C5-S6-O7 21°; C5-S6-C9-N10 -177°; S6-C9-N10-H29 -52°; hydrogen bond N20-H···O8 2.05 Å,0.00
2,C1-C2-N4-C5 170°; C2-N4-C5-S6 -111°; N4-C5-S6-O7 -158°; C5-S6-C9-N10 -52°; S6-C9-N10-H29 -77°; hydrogen bond N20-H···O3 1.85 Å,0.22
3,C1-C2-N4-C5 175°; C2-N4-C5-S6 -92°; N4-C5-S6-O7 -25°; C5-S6-C9-N10 -75°; S6-C9-N10-H29 -46°; hydrogen bond N10-H···O3 2.08 Å,0.70
4,C1-C2-N4-C5 -21°; C2-N4-C5-S6 -80°; N4-C5-S6-O7 38°; C5-S6-C9-N10 58°; S6-C9-N10-H29 -174°; C9 on C11 axial; C17 on C16 equatorial; hydrogen bond N20-H···O7 2.11 Å,2.21
5,C1-C2-N4-C5 -13°; C2-N4-C5-S6 -88°; N4-C5-S6-O7 -61°; C5-S6-C9-N10 59°; S6-C9-N10-H29 -172°; C9 on C11 axial; C17 on C16 equatorial; hydrogen bond N20-H···O7 2.11 Å,3.91

## CC(=O)NCS(=O)(=O)[C@]1(N)[C@H]2CCCN[C@@H]2C[C@H]1S(N)(=O)=O

conformer,shape,energy above the lowest (kcal/mol)
1,C1-C2-N4-C5 -167°; C2-N4-C5-S6 84°; N4-C5-S6-O7 -13°; C5-S6-C9-N10 -63°; S6-C9-N10-H29 71°; C9 on C11 equatorial; C17 on C16 equatorial; hydrogen bond N10-H···O21 2.08 Å; hydrogen bond N20-H···O3 2.12 Å,0.00
2,C1-C2-N4-C5 -19°; C2-N4-C5-S6 -82°; N4-C5-S6-O7 66°; C5-S6-C9-N10 -40°; S6-C9-N10-H29 171°; C9 on C11 equatorial; C17 on C16 equatorial; hydrogen bond N10-H···O21 2.08 Å; hydrogen bond N20-H···O3 2.03 Å,2.95
3,C1-C2-N4-C5 171°; C2-N4-C5-S6 -98°; N4-C5-S6-O7 -76°; C5-S6-C9-N10 -59°; S6-C9-N10-H29 67°; C9 on C11 equatorial; C17 on C16 equatorial; hydrogen bond N10-H···O22 2.22 Å,5.55
4,C1-C2-N4-C5 179°; C2-N4-C5-S6 -92°; N4-C5-S6-O7 29°; C5-S6-C9-N10 -62°; S6-C9-N10-H29 -32°; C9 on C11 equatorial; C17 on C16 equatorial; hydrogen bond N4-H···O22 2.03 Å; hydrogen bond N10-H···O8 2.28 Å; hydrogen bond N20-H···N10 2.24 Å,6.68
5,C1-C2-N4-C5 -168°; C2-N4-C5-S6 78°; N4-C5-S6-O7 -18°; C5-S6-C9-N10 -65°; S6-C9-N10-H29 -170°; C9 on C11 equatorial; C17 on C16 equatorial,6.92